**Enthalpies of homolysis (calculated, isolated molecules, 298.15 K, some bonds left out, ±0.5 kcal/mol)**

**O=[N+]([O-])C1CNCCO1**

{"bond": "C-H", "radicals_formed": "O=[N+]([O-])C1CNC[CH]O1 + hydrogen atom ([H])", "enthalpy_of_homolysis_kcal_per_mol": 98.0}
{"bond": "N-H", "radicals_formed": "O=[N+]([O-])C1C[N]CCO1 + hydrogen atom ([H])", "enthalpy_of_homolysis_kcal_per_mol": 96.3}
{"bond": "C-H", "radicals_formed": "O=[N+]([O-])C1CN[CH]CO1 + hydrogen atom ([H])", "enthalpy_of_homolysis_kcal_per_mol": 95.3}
{"bond": "C-N", "radicals_formed": "O=[N+][O-] + [CH]1CNCCO1", "enthalpy_of_homolysis_kcal_per_mol": 60.6}

**O=[N+]([O-])N1CCOC(Br)C1**

{"bond": "C-H", "radicals_formed": "O=[N+]([O-])N1C[CH]OC(Br)C1 + hydrogen atom ([H])", "enthalpy_of_homolysis_kcal_per_mol": 96.6}
{"bond": "C-H", "radicals_formed": "O=[N+]([O-])N1CCO[C](Br)C1 + hydrogen atom ([H])", "enthalpy_of_homolysis_kcal_per_mol": 95.8}
{"bond": "C-H", "radicals_formed": "O=[N+]([O-])N1[CH]COC(Br)C1 + hydrogen atom ([H])", "enthalpy_of_homolysis_kcal_per_mol": 92.0}
{"bond": "C-H", "radicals_formed": "O=[N+]([O-])N1[CH]C(Br)OCC1 + hydrogen atom ([H])", "enthalpy_of_homolysis_kcal_per_mol": 87.7}
{"bond": "C-Br", "radicals_formed": "O=[N+]([O-])N1C[CH]OCC1 + bromine atom ([Br])", "enthalpy_of_homolysis_kcal_per_mol": 66.7}
{"bond": "N-N", "radicals_formed": "O=[N+][O-] + BrC1C[N]CCO1", "enthalpy_of_homolysis_kcal_per_mol": 44.5}

**O=[N+]([O-])N1CCOC(CO)C1**

{"bond": "O-H", "radicals_formed": "[O]CC1CN([N+](=O)[O-])CCO1 + hydrogen atom ([H])", "enthalpy_of_homolysis_kcal_per_mol": 106.8}
{"bond": "C-H", "radicals_formed": "O=[N+]([O-])N1C[CH]OC(CO)C1 + hydrogen atom ([H])", "enthalpy_of_homolysis_kcal_per_mol": 98.0}
{"bond": "C-H", "radicals_formed": "O=[N+]([O-])N1CCO[C](CO)C1 + hydrogen atom ([H])", "enthalpy_of_homolysis_kcal_per_mol": 97.1}
{"bond": "C-O", "radicals_formed": "[CH2]C1CN([N+](=O)[O-])CCO1 + hydroxyl radical ([OH])", "enthalpy_of_homolysis_kcal_per_mol": 95.8}
{"bond": "C-H", "radicals_formed": "O=[N+]([O-])N1CCOC([CH]O)C1 + hydrogen atom ([H])", "enthalpy_of_homolysis_kcal_per_mol": 95.4}
{"bond": "C-H", "radicals_formed": "O=[N+]([O-])N1[CH]COC(CO)C1 + hydrogen atom ([H])", "enthalpy_of_homolysis_kcal_per_mol": 94.5}
{"bond": "C-H", "radicals_formed": "O=[N+]([O-])N1[CH]C(CO)OCC1 + hydrogen atom ([H])", "enthalpy_of_homolysis_kcal_per_mol": 94.3}
{"bond": "C-C", "radicals_formed": "O=[N+]([O-])N1C[CH]OCC1 + [CH2]O", "enthalpy_of_homolysis_kcal_per_mol": 87.1}
{"bond": "N-N", "radicals_formed": "O=[N+][O-] + OCC1C[N]CCO1", "enthalpy_of_homolysis_kcal_per_mol": 47.2}

**O=[N+]([O-])N1CCOC(F)C1**

{"bond": "C-F", "radicals_formed": "O=[N+]([O-])N1C[CH]OCC1 + fluorine atom ([F])", "enthalpy_of_homolysis_kcal_per_mol": 116.9}
{"bond": "C-H", "radicals_formed": "O=[N+]([O-])N1CCO[C](F)C1 + hydrogen atom ([H])", "enthalpy_of_homolysis_kcal_per_mol": 100.0}
{"bond": "C-H", "radicals_formed": "O=[N+]([O-])N1C[CH]OC(F)C1 + hydrogen atom ([H])", "enthalpy_of_homolysis_kcal_per_mol": 99.3}
{"bond": "C-H", "radicals_formed": "O=[N+]([O-])N1[CH]COC(F)C1 + hydrogen atom ([H])", "enthalpy_of_homolysis_kcal_per_mol": 94.4}
{"bond": "C-H", "radicals_formed": "O=[N+]([O-])N1[CH]C(F)OCC1 + hydrogen atom ([H])", "enthalpy_of_homolysis_kcal_per_mol": 93.4}
{"bond": "N-N", "radicals_formed": "O=[N+][O-] + FC1C[N]CCO1", "enthalpy_of_homolysis_kcal_per_mol": 46.9}

**O=[N+]([O-])N1CCOC(S)C1**

{"bond": "C-H", "radicals_formed": "O=[N+]([O-])N1C[CH]OC(S)C1 + hydrogen atom ([H])", "enthalpy_of_homolysis_kcal_per_mol": 97.8}
{"bond": "C-H", "radicals_formed": "O=[N+]([O-])N1[CH]COC(S)C1 + hydrogen atom ([H])", "enthalpy_of_homolysis_kcal_per_mol": 94.8}
{"bond": "C-H", "radicals_formed": "O=[N+]([O-])N1CCO[C](S)C1 + hydrogen atom ([H])", "enthalpy_of_homolysis_kcal_per_mol": 94.0}
{"bond": "C-H", "radicals_formed": "O=[N+]([O-])N1[CH]C(S)OCC1 + hydrogen atom ([H])", "enthalpy_of_homolysis_kcal_per_mol": 92.8}
{"bond": "S-H", "radicals_formed": "O=[N+]([O-])N1CCOC([S])C1 + hydrogen atom ([H])", "enthalpy_of_homolysis_kcal_per_mol": 88.1}
{"bond": "C-S", "radicals_formed": "O=[N+]([O-])N1C[CH]OCC1 + sulfanyl radical ([SH])", "enthalpy_of_homolysis_kcal_per_mol": 72.7}
{"bond": "N-N", "radicals_formed": "O=[N+][O-] + SC1C[N]CCO1", "enthalpy_of_homolysis_kcal_per_mol": 47.0}

**O=[N+]([O-])N1CCOC(c2ccccc2)C1**

{"bond": "C-H", "radicals_formed": "O=[N+]([O-])N1CCOC(c2[c]cccc2)C1 + hydrogen atom ([H])", "enthalpy_of_homolysis_kcal_per_mol": 113.3}
{"bond": "C-H", "radicals_formed": "O=[N+]([O-])N1CCOC(c2cc[c]cc2)C1 + hydrogen atom ([H])", "enthalpy_of_homolysis_kcal_per_mol": 113.0}
{"bond": "C-H", "radicals_formed": "O=[N+]([O-])N1CCOC(c2c[c]ccc2)C1 + hydrogen atom ([H])", "enthalpy_of_homolysis_kcal_per_mol": 112.7}
{"bond": "C-C", "radicals_formed": "O=[N+]([O-])N1C[CH]OCC1 + phenyl radical ([c]1ccccc1)", "enthalpy_of_homolysis_kcal_per_mol": 101.7}
{"bond": "C-H", "radicals_formed": "O=[N+]([O-])N1C[CH]OC(c2ccccc2)C1 + hydrogen atom ([H])", "enthalpy_of_homolysis_kcal_per_mol": 97.7}
{"bond": "C-H", "radicals_formed": "O=[N+]([O-])N1[CH]C(c2ccccc2)OCC1 + hydrogen atom ([H])", "enthalpy_of_homolysis_kcal_per_mol": 95.2}
{"bond": "C-H", "radicals_formed": "O=[N+]([O-])N1[CH]COC(c2ccccc2)C1 + hydrogen atom ([H])", "enthalpy_of_homolysis_kcal_per_mol": 94.5}
{"bond": "C-H", "radicals_formed": "O=[N+]([O-])N1CCO[C](c2ccccc2)C1 + hydrogen atom ([H])", "enthalpy_of_homolysis_kcal_per_mol": 87.1}
{"bond": "N-N", "radicals_formed": "O=[N+][O-] + c1ccc(C2C[N]CCO2)cc1", "enthalpy_of_homolysis_kcal_per_mol": 47.4}